Computed conformers (gas phase, atoms numbered as in the SMILES, hydrogens last, machine-learned potential, ±0.1 kcal/mol):

Cc1cc2c(/C=N\O)ccnc2cc1/C=N\O:

| conformer | shape | relative energy (kcal/mol) |
| --- | --- | --- |
| 1 | C4-C5-C6-N7 -146°; C6-N7-O8-H23 176°; C13-C14-C15-N16 31°; C15-N16-O17-H28 177° | 0.00 |
| 2 | C4-C5-C6-N7 146°; C6-N7-O8-H23 -177°; C13-C14-C15-N16 31°; C15-N16-O17-H28 177° | 0.03 |
| 3 | C4-C5-C6-N7 -64°; C6-N7-O8-H23 -178°; C13-C14-C15-N16 30°; C15-N16-O17-H28 177° | 0.45 |
| 4 | C4-C5-C6-N7 -63°; C6-N7-O8-H23 -178°; C13-C14-C15-N16 -32°; C15-N16-O17-H28 -176° | 0.45 |

Cc1cc2c(/C=N/c3nccc4c[nH]cc34)cccc2cn1:

| conformer | shape | relative energy (kcal/mol) |
| --- | --- | --- |
| 1 | C4-C5-C6-N7 4°; C6-N7-C8-N9 31° | 0.00 |
| 2 | C4-C5-C6-N7 -175°; C6-N7-C8-N9 28° | 0.72 |
| 3 | C4-C5-C6-N7 -176°; C6-N7-C8-N9 -25° | 0.75 |
| 4 | C4-C5-C6-N7 179°; C6-N7-C8-N9 2° | 1.88 |

Cc1cc2c(CC(=O)[C@]34CCC[C@@]3([Si](C)(C)C)C4)n[nH]c2cc1O:

| conformer | shape | relative energy (kcal/mol) |
| --- | --- | --- |
| 1 | C4-C5-C6-C7 -55°; C5-C6-C7-O8 107°; C6-C7-C9-C10 -28°; C12-C13-Si14-C15 150°; C22-C23-O24-H50 0° | 0.00 |
| 2 | C4-C5-C6-C7 -101°; C5-C6-C7-O8 -129°; C6-C7-C9-C10 -97°; C12-C13-Si14-C15 -61°; C22-C23-O24-H50 0° | 3.41 |
| 3 | C4-C5-C6-C7 -125°; C5-C6-C7-O8 -134°; C6-C7-C9-C10 -117°; C12-C13-Si14-C15 -61°; C22-C23-O24-H50 180° | 3.44 |
| 4 | C4-C5-C6-C7 -64°; C5-C6-C7-O8 7°; C6-C7-C9-C10 -123°; C12-C13-Si14-C15 59°; C22-C23-O24-H50 0° | 3.63 |
| 5 | C4-C5-C6-C7 98°; C5-C6-C7-O8 108°; C6-C7-C9-C10 -62°; C12-C13-Si14-C15 48°; C22-C23-O24-H50 180° | 3.71 |

Cc1cc2c(CO)nc(OCNO)c(B(O)O)c2[nH]1:

| conformer | shape | relative energy (kcal/mol) |
| --- | --- | --- |
| 1 | C4-C5-C6-O7 39°; C5-C6-O7-H26 59°; N8-C9-O10-C11 -1°; C9-O10-C11-N12 -71°; O10-C11-N12-O13 -56°; hydrogen bond N19-H···O16 2.18 Å | 0.00 |
| 2 | C4-C5-C6-O7 75°; C5-C6-O7-H26 57°; N8-C9-O10-C11 -3°; C9-O10-C11-N12 -70°; O10-C11-N12-O13 -56°; hydrogen bond N19-H···O16 2.18 Å | 0.34 |
| 3 | C4-C5-C6-O7 -16°; C5-C6-O7-H26 179°; N8-C9-O10-C11 0°; C9-O10-C11-N12 -72°; O10-C11-N12-O13 -57°; hydrogen bond N19-H···O17 2.16 Å | 1.13 |

Cc1cc2c(NO)cc(C(=O)O)c(O[C@H](C)S(C)(=O)=O)c2[nH]1:

| conformer | shape | relative energy (kcal/mol) |
| --- | --- | --- |
| 1 | C4-C5-N6-O7 162°; C5-N6-O7-H28 122°; C8-C9-C10-O11 -159°; C9-C10-O12-H30 -178°; C9-C13-O14-C15 -90°; hydrogen bond N22-H···O20 1.94 Å | 0.00 |
| 2 | C4-C5-N6-O7 162°; C5-N6-O7-H28 121°; C8-C9-C10-O11 169°; C9-C10-O12-H30 179°; C9-C13-O14-C15 110°; hydrogen bond N22-H···O19 1.90 Å | 1.76 |
| 3 | C4-C5-N6-O7 -162°; C5-N6-O7-H28 -121°; C8-C9-C10-O11 7°; C9-C10-O12-H30 178°; C9-C13-O14-C15 73°; hydrogen bond N22-H···O20 2.09 Å | 2.55 |
| 4 | C4-C5-N6-O7 -160°; C5-N6-O7-H28 -120°; C8-C9-C10-O11 -14°; C9-C10-O12-H30 -1°; C9-C13-O14-C15 -96°; hydrogen bond N22-H···O20 1.93 Å | 3.67 |
| 5 | C4-C5-N6-O7 -55°; C5-N6-O7-H28 128°; C8-C9-C10-O11 8°; C9-C10-O12-H30 179°; C9-C13-O14-C15 107°; hydrogen bond N22-H···O19 1.92 Å | 3.78 |

Cc1cc2c(c([C@H](C)F)c1)CCO2:

| conformer | shape | relative energy (kcal/mol) |
| --- | --- | --- |
| 1 | C5-C6-C7-C8 80° | 0.00 |
| 2 | C5-C6-C7-C8 79° | 0.03 |